Geometry and vibrations, calculated (isolated molecules, Å, at the energy minimum)

CC(C)(C)[C@@H]1C=C([N+](=O)[O-])C1, C8H13NO2:

Harmonic vibrations (cm^-1): 56, 67, 78, 169, 220, 228, 250, 267, 270, 289, 349, 362, 388, 450, 462, 528, 568, 682, 756, 816, 848, 890, 946, 948, 951, 956, 962, 980, 1013, 1054, 1062, 1113, 1187, 1196, 1209, 1230, 1266, 1300, 1311, 1352, 1402, 1404, 1406, 1433, 1482, 1489, 1490, 1492, 1513, 1514, 1523, 1580, 1664, 3025, 3027, 3035, 3045, 3086, 3101, 3103, 3106, 3106, 3111, 3113, 3144, 3236
Zero-point energy: 530.3 kJ/mol
Entropy at 298.15 K (vibrations below 60 cm^-1 counted as 60): 440.1 J/(mol K)
Rotational constants (GHz): 2.546, 0.590, 0.549

24
CC(C)(C)[C@@H]1C=C([N+](=O)[O-])C1 C8H13NO2
H 2.1488 -1.0484 -1.1588
C 0.0410 -0.6779 -0.4315
O 2.0184 -2.4913 2.7942
C -0.7952 0.6046 -0.4444
H -1.0781 2.4075 0.7025
H -1.1253 2.2544 -1.8052
C -2.2711 0.2132 -0.3924
H -0.2630 -1.3061 -1.2728
H 1.9898 0.4543 -0.2204
C 0.1203 -1.4693 0.8664
C 1.6077 -0.5544 -0.3550
N 2.4251 -1.8594 1.8284
H -2.5377 -0.4217 -1.2386
H 0.5725 1.8019 0.7649
H -0.6967 0.9998 1.6926
H 0.5334 1.6542 -1.8086
H -2.9026 1.1016 -0.4244
C 1.4488 -1.3527 0.9000
H -0.7419 0.7311 -2.6102
O 3.5992 -1.6143 1.5773
H -0.6025 -1.9535 1.5039
C -0.4748 1.5004 0.7499
H -2.5030 -0.3281 0.5261
C -0.5131 1.3540 -1.7441

CN[C@@H]1CCS[C@@H](CCc2ccc([N+](=O)[O-])o2)[C@@H]1OC(F)(F)F, C13H17F3N2O4S:

Harmonic vibrations (cm^-1): 31, 37, 43, 52, 60, 66, 76, 88, 98, 115, 135, 171, 186, 203, 219, 229, 254, 269, 303, 311, 318, 344, 367, 400, 416, 438, 456, 478, 496, 541, 563, 596, 626, 645, 651, 669, 689, 697, 703, 755, 775, 804, 814, 825, 852, 870, 885, 890, 922, 936, 954, 969, 989, 1007, 1028, 1034, 1040, 1067, 1076, 1090, 1134, 1142, 1155, 1165, 1180, 1193, 1208, 1214, 1234, 1242, 1260, 1269, 1278, 1288, 1301, 1315, 1327, 1342, 1368, 1376, 1384, 1393, 1399, 1406, 1418, 1435, 1457, 1465, 1480, 1485, 1494, 1502, 1513, 1533, 1558, 1588, 1640, 2960, 2971, 3042, 3047, 3052, 3067, 3076, 3078, 3088, 3098, 3101, 3112, 3125, 3133, 3264, 3288, 3532
Zero-point energy: 812.3 kJ/mol
Entropy at 298.15 K (vibrations below 60 cm^-1 counted as 60): 647.3 J/(mol K)
Rotational constants (GHz): 0.316, 0.206, 0.195

40
CN[C@@H]1CCS[C@@H](CCc2ccc([N+](=O)[O-])o2)[C@@H]1OC(F)(F)F C13H17F3N2O4S
H -1.4512 2.0016 1.2348
F 2.3654 2.2578 0.5943
H 1.6160 -3.1814 -1.5446
C -0.0705 -0.1674 1.2934
C 0.9577 2.9376 -2.3437
H -1.3908 -0.4938 -0.3502
H -1.6736 -3.0697 0.4955
O 1.5308 -0.5396 -2.8812
H -2.8295 1.2005 -1.3731
H 1.0829 -3.9970 -0.0796
H 1.7842 3.5474 -2.6576
C -1.4529 -0.0907 0.6593
H -0.1393 0.1319 2.3400
H -0.2331 -2.2406 3.0623
C -1.6614 -2.7123 1.5234
C -0.9587 2.1751 -1.4704
O 0.7995 0.7757 0.5951
C -2.0607 1.3211 0.6407
H 0.8819 -1.1756 -0.7899
F 2.2950 0.8749 2.2477
N 1.7777 0.6521 -3.0291
H -0.5248 4.3043 -1.3575
C 0.8526 1.5949 -2.4957
C -2.2374 1.8937 -0.7730
C -0.2378 3.3158 -1.6692
C 0.5605 -1.5530 1.1850
S -2.5726 -1.1538 1.6166
H -2.7928 2.8294 -0.7132
H -2.2203 -3.4108 2.1445
H 1.5708 -1.4801 1.6140
H -3.0472 1.2956 1.1068
F 0.8244 2.4255 2.0908
O -0.2940 1.1061 -1.9920
C 1.5001 -3.0691 -0.4696
H 0.2699 -3.5286 1.9781
H 2.4945 -2.9303 -0.0251
C -0.2334 -2.5608 2.0187
C 1.5524 1.5589 1.3693
O 2.7662 1.1116 -3.5844
N 0.5992 -1.9566 -0.2112

CN[C@@H]1CCS[C@@H](CCc2ccc([N+](=O)[O-])o2)[C@H]1OC(F)(F)F, C13H17F3N2O4S:

Harmonic vibrations (cm^-1): 14, 20, 31, 36, 50, 61, 76, 85, 89, 124, 132, 160, 183, 193, 216, 222, 233, 273, 277, 292, 322, 326, 381, 400, 429, 448, 462, 487, 498, 514, 545, 594, 618, 634, 642, 666, 679, 701, 727, 752, 758, 804, 818, 823, 826, 840, 877, 889, 902, 973, 978, 990, 1012, 1022, 1026, 1039, 1050, 1062, 1076, 1102, 1135, 1139, 1164, 1180, 1192, 1192, 1209, 1226, 1238, 1248, 1258, 1272, 1284, 1286, 1307, 1314, 1329, 1334, 1342, 1360, 1377, 1390, 1402, 1405, 1428, 1429, 1463, 1474, 1485, 1490, 1499, 1507, 1515, 1530, 1564, 1594, 1644, 2934, 2973, 3043, 3044, 3052, 3057, 3067, 3088, 3089, 3091, 3097, 3111, 3115, 3134, 3266, 3290, 3544
Zero-point energy: 811.4 kJ/mol
Entropy at 298.15 K (vibrations below 60 cm^-1 counted as 60): 656.2 J/(mol K)
Rotational constants (GHz): 0.335, 0.117, 0.107

40
CN[C@@H]1CCS[C@@H](CCc2ccc([N+](=O)[O-])o2)[C@H]1OC(F)(F)F C13H17F3N2O4S
H 3.6671 -0.9128 0.3026
H -3.9820 -1.0058 4.6547
H 0.0012 -0.1478 0.8549
C -1.9334 -0.5191 4.1343
F -0.4612 0.4119 -4.6101
H 3.2979 1.3691 -0.5914
O -2.1820 0.5151 6.1203
N -1.4187 0.2963 5.1873
C -1.1052 -1.9779 1.0101
H 0.5996 2.2478 -2.8567
H 1.6421 3.6534 -1.0627
H 1.9696 4.0558 -2.7578
H 2.2034 -0.2115 0.9725
N 1.5130 2.0469 -2.4732
H -0.3143 -2.0055 -1.5435
F -2.4262 0.6237 -3.7556
C -1.8195 -1.5531 2.2373
H -3.8513 -2.3277 2.2374
O -1.1048 -0.7841 3.1084
F -1.3861 -1.2624 -3.6420
H 3.2569 0.1727 -1.8830
C -0.5924 -0.7874 0.2020
O -0.7529 0.4819 -2.4051
C 2.7288 0.5315 -0.9977
O -0.2746 0.7123 5.0829
H -1.4373 -0.1907 -0.1467
C -1.2389 0.0686 -3.5800
C -3.1562 -1.0799 3.9720
C -3.0773 -1.7582 2.7200
H -1.7903 -2.5794 0.4116
C 2.6663 -0.5657 0.0508
C 0.5180 -0.1015 -1.9953
H 1.0210 -0.5010 -2.8765
C 1.3558 1.0400 -1.4348
H 3.1659 3.1745 -1.8268
H 0.8336 1.4503 -0.5548
H -0.2612 -2.6146 1.2842
C 0.2326 -1.2294 -1.0047
C 2.0975 3.2926 -1.9941
S 1.7953 -2.0290 -0.5508